# Computed electron affinities of radicals (isolated molecules, 298.15 K, ±0.02 eV)

{"radical": "[CH2]S(=O)(=O)c1cscc1CO", "anion": "[CH2-]S(=O)(=O)c1cscc1CO", "electron_affinity_ev": 2.719}
{"radical": "CS(=O)(=O)c1cscc1C[O]", "anion": "CS(=O)(=O)c1cscc1C[O-]", "electron_affinity_ev": 2.751}
{"radical": "[CH2]S(=O)(=O)c1cscc1F", "anion": "[CH2-]S(=O)(=O)c1cscc1F", "electron_affinity_ev": 2.555}
{"radical": "[CH2]S(=O)(=O)c1cscc1O", "anion": "[CH2-]S(=O)(=O)c1cscc1O", "electron_affinity_ev": 2.724}
{"radical": "CS(=O)(=O)c1cscc1[O]", "anion": "CS(=O)(=O)c1cscc1[O-]", "electron_affinity_ev": 2.833}
{"radical": "[CH2]S(=O)(=O)c1cscc1S", "anion": "[CH2-]S(=O)(=O)c1cscc1S", "electron_affinity_ev": 2.636}
{"radical": "CS(=O)(=O)c1cscc1[S]", "anion": "CS(=O)(=O)c1cscc1[S-]", "electron_affinity_ev": 2.885}
{"radical": "CSc1cscc1C([O])=O", "anion": "CSc1cscc1C(=O)[O-]", "electron_affinity_ev": 3.579}
{"radical": "[CH2]C(=O)c1cscc1SC", "anion": "[CH2-]C(=O)c1cscc1SC", "electron_affinity_ev": 2.243}
{"radical": "CSc1cscc1C([NH])=O", "anion": "CSc1cscc1C([NH-])=O", "electron_affinity_ev": 3.144}
{"radical": "CSc1cscc1C[NH]", "anion": "CSc1cscc1C[NH-]", "electron_affinity_ev": 1.293}